Calculated reaction enthalpies from bond strengths (gas phase, 298.15 K, bond dissociation enthalpies in kJ/mol, machine-learned potential, ±2 kJ/mol)

FCCc1cccc(C2CC2)c1 + hydrogen peroxide (OO) -> water (O) + OC(CF)c1cccc(C2CC2)c1
Broken: H-C in FCCc1cccc(C2CC2)c1 375.0, O-O in hydrogen peroxide (OO) 209.5
Formed: H-O in water (O) 496.4, C-O in OC(CF)c1cccc(C2CC2)c1 354.1
ΔH = 584.5 - 850.5 = -266.0 kJ/mol

CCc1cc(Br)ccn1 + chlorine (ClCl) -> ClCCc1cc(Br)ccn1 + hydrogen chloride (Cl)
Broken: C-H in CCc1cc(Br)ccn1 427.9, Cl-Cl in chlorine (ClCl) 242.0
Formed: C-Cl in ClCCc1cc(Br)ccn1 359.8, H-Cl in hydrogen chloride (Cl) 431.1
ΔH = 669.9 - 790.9 = -121.0 kJ/mol